# Calculated conformers (isolated molecules, atoms numbered as in the SMILES, hydrogens last, machine-learned potential, ±0.1 kcal/mol)

## O=C(Nc1cscc1C(F)(F)F)[C@H]1CCC[C@H]2CNC[C@@H]21

conformer: shape, energy above the lowest (kcal/mol)
1: O1-C2-N3-C4 2°; C2-N3-C4-C5 -6°; C7-C8-C9-F10 -3°; O1-C2-C13-C14 -83°; C2 on C13 equatorial; C18 on C17 equatorial; C20 on C21 equatorial, 0.00
2: O1-C2-N3-C4 0°; C2-N3-C4-C5 2°; C7-C8-C9-F10 -117°; O1-C2-C13-C14 -55°; C2 on C13 equatorial; C18 on C17 equatorial; C20 on C21 equatorial, 0.19
3: O1-C2-N3-C4 2°; C2-N3-C4-C5 -7°; C7-C8-C9-F10 -125°; O1-C2-C13-C14 -85°; C2 on C13 equatorial; C18 on C17 equatorial; C20 on C21 equatorial, 0.50
4: O1-C2-N3-C4 0°; C2-N3-C4-C5 2°; C7-C8-C9-F10 126°; O1-C2-C13-C14 83°; C2 on C13 equatorial; C18 on C17 equatorial; C20 on C21 equatorial, 0.85
5: O1-C2-N3-C4 2°; C2-N3-C4-C5 0°; C7-C8-C9-F10 -121°; O1-C2-C13-C14 134°; C2 on C13 equatorial; C18 on C17 equatorial; C20 on C21 equatorial, 1.12

## O=C(Nc1cscc1C(F)(F)F)[C@H]1CCC[C@@H]2CNC[C@@H]21

1: O1-C2-N3-C4 3°; C2-N3-C4-C5 -6°; C7-C8-C9-F10 -122°; O1-C2-C13-C14 -105°; C2 on C13 axial; C18 on C17 equatorial; C20 on C21 axial, 0.00
2: O1-C2-N3-C4 0°; C2-N3-C4-C5 -1°; C7-C8-C9-F10 119°; O1-C2-C13-C14 -64°, 0.40
3: O1-C2-N3-C4 -2°; C2-N3-C4-C5 4°; C7-C8-C9-F10 4°; O1-C2-C13-C14 -17°; C2 on C13 axial; C18 on C17 equatorial; C20 on C21 axial, 0.64
4: O1-C2-N3-C4 1°; C2-N3-C4-C5 -5°; C7-C8-C9-F10 -126°; O1-C2-C13-C14 -73°, 1.59
5: O1-C2-N3-C4 -1°; C2-N3-C4-C5 -2°; C7-C8-C9-F10 120°; O1-C2-C13-C14 82°, 1.98

## O=C(Nc1csnn1)[C@H]1C[C@H]1OCc1ccc[nH]1

1: O1-C2-N3-C4 10°; C2-N3-C4-C5 -24°; O1-C2-C9-C10 131°; C10-C11-O12-C13 160°; C11-O12-C13-C14 173°; hydrogen bond N3-H···O12 1.91 Å; hydrogen bond N18-H···N8 2.07 Å, 0.00
2: O1-C2-N3-C4 11°; C2-N3-C4-C5 -22°; O1-C2-C9-C10 129°; C10-C11-O12-C13 171°; C11-O12-C13-C14 -74°; hydrogen bond N3-H···O12 1.96 Å, 0.91
3: O1-C2-N3-C4 8°; C2-N3-C4-C5 -10°; O1-C2-C9-C10 135°; C10-C11-O12-C13 167°; C11-O12-C13-C14 -85°; hydrogen bond N3-H···O12 2.05 Å, 2.81
4: O1-C2-N3-C4 8°; C2-N3-C4-C5 -4°; O1-C2-C9-C10 146°; C10-C11-O12-C13 154°; C11-O12-C13-C14 -146°; hydrogen bond N3-H···O12 2.06 Å, 4.08
5: O1-C2-N3-C4 2°; C2-N3-C4-C5 1°; O1-C2-C9-C10 -148°; C10-C11-O12-C13 -169°; C11-O12-C13-C14 -37°; hydrogen bond N18-H···O1 1.90 Å, 4.64

## O=C(Nc1csnn1)[C@H]1C[C@@H]1OCc1ccc[nH]1

1: O1-C2-N3-C4 -5°; C2-N3-C4-C5 10°; O1-C2-C9-C10 -15°; C10-C11-O12-C13 -156°; C11-O12-C13-C14 68°, 0.00
2: O1-C2-N3-C4 1°; C2-N3-C4-C5 -1°; O1-C2-C9-C10 -156°; C10-C11-O12-C13 -143°; C11-O12-C13-C14 -53°; hydrogen bond N18-H···O1 2.01 Å, 3.22
3: O1-C2-N3-C4 -1°; C2-N3-C4-C5 1°; O1-C2-C9-C10 -27°; C10-C11-O12-C13 84°; C11-O12-C13-C14 67°, 3.96
4: O1-C2-N3-C4 0°; C2-N3-C4-C5 0°; O1-C2-C9-C10 -31°; C10-C11-O12-C13 89°; C11-O12-C13-C14 -68°, 4.19
5: O1-C2-N3-C4 0°; C2-N3-C4-C5 2°; O1-C2-C9-C10 157°; C10-C11-O12-C13 89°; C11-O12-C13-C14 -67°, 7.36

## O=C(Nc1csnn1)N[C@H]1C[C@H]2CO[C@@H](S)[C@@H]2S1

1: O1-C2-N3-C4 -2°; C2-N3-C4-C5 5°; O1-C2-N9-C10 -13°; C2-N9-C10-C11 156°; O14-C15-S16-H29 67°, 0.00
2: O1-C2-N3-C4 174°; C2-N3-C4-C5 -177°; O1-C2-N9-C10 -10°; C2-N9-C10-C11 161°; O14-C15-S16-H29 -69°; hydrogen bond N9-H···N8 1.96 Å, 0.20
3: O1-C2-N3-C4 -1°; C2-N3-C4-C5 -2°; O1-C2-N9-C10 4°; C2-N9-C10-C11 79°; O14-C15-S16-H29 -68°, 0.27
4: O1-C2-N3-C4 -174°; C2-N3-C4-C5 175°; O1-C2-N9-C10 10°; C2-N9-C10-C11 -63°; O14-C15-S16-H29 71°; hydrogen bond N9-H···N8 1.95 Å, 0.50
5: O1-C2-N3-C4 -1°; C2-N3-C4-C5 -3°; O1-C2-N9-C10 150°; C2-N9-C10-C11 -51°; O14-C15-S16-H29 -71°, 0.78

## O=C(Nc1csnn1)N[C@H]1CCCCC[C@H](O)C1

1: O1-C2-N3-C4 -22°; C2-N3-C4-C5 34°; O1-C2-N9-C10 165°; C2-N9-C10-C11 -179°; C15-C16-O17-H34 156°; hydrogen bond N3-H···O17 1.87 Å; hydrogen bond O17-H···N8 2.24 Å, 0.00
2: O1-C2-N3-C4 -3°; C2-N3-C4-C5 9°; O1-C2-N9-C10 176°; C2-N9-C10-C11 164°; C15-C16-O17-H34 89°; hydrogen bond N3-H···O17 1.94 Å, 1.08
3: O1-C2-N3-C4 0°; C2-N3-C4-C5 -4°; O1-C2-N9-C10 6°; C2-N9-C10-C11 164°; C15-C16-O17-H34 -136°; hydrogen bond O17-H···O1 2.01 Å, 1.73
4: O1-C2-N3-C4 -4°; C2-N3-C4-C5 8°; O1-C2-N9-C10 -11°; C2-N9-C10-C11 154°; C15-C16-O17-H34 62°, 2.20
5: O1-C2-N3-C4 1°; C2-N3-C4-C5 -1°; O1-C2-N9-C10 3°; C2-N9-C10-C11 75°; C15-C16-O17-H34 -59°, 2.53